**Reaction enthalpies from bond strengths, calculated (isolated molecules, 298.15 K, bond dissociation enthalpies in kJ/mol, machine-learned potential, ±1.9 kJ/mol)**

Clc1ccnnn1 + ammonia, N -> NCl + c1cnnnc1; broken Cl-C in Clc1ccnnn1 380.8, N-H in ammonia, N 448.6; formed Cl-N in NCl 256.4, C-H in c1cnnnc1 448.8; ΔH 829.4 - 705.2 = 124.2 kJ/mol